**Vibrations, computed (gas phase, harmonic)**

CC(=O)O[C@H]1[C@H]2[C@H](c3ccc(N)cc3)[C@@H]12, C12H13NO2

Frequencies (harmonic, cm-1): 31, 45, 51, 65, 77, 120, 180, 208, 215, 271, 315, 385, 388, 404, 418, 468, 513, 533, 589, 616, 633, 650, 664, 707, 733, 796, 807, 830, 843, 856, 895, 936, 954, 963, 972, 976, 1002, 1033, 1040, 1072, 1088, 1112, 1118, 1146, 1157, 1179, 1199, 1226, 1261, 1279, 1303, 1308, 1339, 1356, 1406, 1411, 1448, 1481, 1482, 1488, 1564, 1635, 1658, 1677, 1800, 3066, 3126, 3140, 3167, 3168, 3180, 3183, 3185, 3195, 3241, 3252, 3566, 3668
Zero-point energy: 142.3 kcal/mol
Entropy at 298.15 K (vibrations below 60 cm^-1 counted as 60): 499.3 J/(mol K)
Rotational constants (GHz): 2.181, 0.226, 0.214

CC(=O)O[C@H]1[C@H]2[C@H](c3cccs3)[C@@H]12, C10H10O2S

Frequencies (harmonic, cm-1): 32, 38, 51, 71, 102, 120, 178, 218, 324, 341, 402, 460, 524, 537, 589, 608, 627, 655, 667, 707, 750, 779, 808, 849, 864, 881, 915, 929, 957, 966, 1001, 1039, 1062, 1072, 1100, 1109, 1112, 1155, 1179, 1221, 1246, 1256, 1277, 1314, 1358, 1406, 1423, 1450, 1481, 1488, 1491, 1589, 1803, 3065, 3133, 3141, 3181, 3199, 3210, 3226, 3244, 3255, 3256
Zero-point energy: 110.8 kcal/mol
Entropy at 298.15 K (vibrations below 60 cm^-1 counted as 60): 468.8 J/(mol K)
Rotational constants (GHz): 2.300, 0.304, 0.283